Distorted molecules: calculated positions (Å) and forces (eV/Å, ±0.009); atoms in the order of the SMILES, hydrogens last

# C/N=C(/Cc1ccc(C)cc1)[C@H]1CO1

Energy above the relaxed shape: 0.512 eV

29
positions, forces
C 2.580 -2.891 -0.829 0.458 -0.644 1.069
N 2.253 -1.573 -1.243 -0.953 1.004 -0.674
C 1.019 -1.290 -1.447 0.071 0.090 0.400
C 0.646 0.138 -1.833 -1.584 -1.494 -0.015
C 0.074 0.871 -0.643 -0.233 0.057 -1.449
C -1.217 1.348 -0.637 -1.792 -1.243 -2.219
C -1.771 2.013 0.420 0.651 0.435 0.573
C -0.992 2.318 1.506 2.248 -0.658 1.773
C -1.519 3.022 2.730 -0.209 -0.065 0.940
C 0.371 1.833 1.538 -2.229 0.729 -1.022
C 0.855 1.147 0.435 2.111 0.213 1.732
C -0.117 -2.280 -1.239 2.010 -0.427 -0.977
C -1.106 -2.110 -0.205 -0.338 -0.683 2.632
O -1.412 -1.788 -1.506 -0.795 -0.041 -1.492
H 1.928 -3.291 -0.054 -0.099 0.067 0.199
H 2.550 -3.597 -1.629 -0.032 -0.448 -0.858
H 3.595 -2.902 -0.446 0.072 0.005 0.068
H -0.119 0.079 -2.635 0.424 0.169 0.457
H 1.518 0.584 -2.220 1.042 0.676 -0.302
H -1.920 1.087 -1.483 1.099 0.330 0.835
H -2.775 2.332 0.403 -1.047 0.287 -0.139
H -0.794 3.754 3.166 -0.505 -0.609 -0.490
H -2.429 3.565 2.458 0.080 -0.007 0.245
H -1.784 2.302 3.574 0.323 0.781 -1.141
H 0.991 2.078 2.369 0.345 0.033 0.419
H 1.922 0.859 0.454 -0.693 -0.056 -0.165
H 0.130 -3.318 -1.579 -0.537 0.955 0.178
H -1.031 -1.269 0.486 0.011 -0.150 -0.137
H -1.555 -3.028 0.228 0.102 0.695 -0.440

# NCSSC[C@H]1CO1

Energy above the relaxed shape: 4.688 eV

17
positions, forces
N 2.180 1.346 -1.288 -2.759 3.315 -1.963
C 0.824 1.079 -1.907 0.618 2.032 11.721
S 0.516 -0.511 -2.035 -3.168 -3.051 -7.594
S 0.884 -1.473 -0.548 3.657 -3.705 4.515
C -0.507 -1.670 0.550 1.990 3.639 -0.191
C -1.085 -0.357 0.675 1.591 0.902 7.849
C -1.330 0.167 2.164 -5.215 2.962 -5.297
O -0.234 0.535 1.523 1.920 1.182 -2.210
H 2.634 1.076 -2.070 3.378 -0.636 -2.740
H 2.506 0.781 -0.586 -0.151 -1.917 2.176
H 0.590 1.712 -2.617 -0.921 2.673 -3.894
H 0.118 1.341 -0.918 1.238 0.297 -2.663
H -1.205 -2.151 0.080 -3.702 -3.848 -2.522
H -0.220 -2.072 1.466 0.665 -0.755 1.285
H -1.577 0.157 -0.014 -1.868 1.768 -3.108
H -1.207 -0.510 2.841 0.399 -3.834 4.367
H -2.291 0.860 2.218 2.330 -1.028 0.269

# CCO[SiH2]CF

Energy above the relaxed shape: 3.269 eV

15
positions, forces
C 0.094 -2.640 -0.307 3.008 6.287 -1.896
C -0.470 -0.981 -0.162 5.151 -4.040 -3.051
O 0.521 -0.065 -0.609 -1.025 -1.249 0.831
Si 0.163 1.528 -0.627 6.384 -0.536 -0.437
C 0.096 2.289 1.045 -1.742 1.907 -6.005
F -0.908 1.595 1.513 -3.354 -1.063 2.837
H 0.247 -2.791 -1.394 0.314 -0.179 0.909
H -0.643 -3.174 0.065 -3.367 -2.791 1.770
H 0.976 -2.579 0.340 -0.007 -0.714 -0.602
H -0.653 -0.991 0.794 -0.882 0.909 5.217
H -1.308 -1.127 -0.684 -3.282 0.859 -2.500
H 1.448 1.978 -1.451 -1.264 0.113 0.898
H -0.851 1.570 -1.446 -4.095 0.870 -2.350
H 0.950 2.138 1.461 5.129 -1.027 3.363
H 0.010 3.339 0.797 -0.968 0.654 1.016

# COC(=O)/C=C/C=C/C=C/CCl

Energy above the relaxed shape: 4.288 eV

23
positions, forces
C -4.682 2.943 0.780 -9.818 -7.592 -3.284
O -3.909 1.887 0.892 3.342 -3.472 3.191
C -2.735 1.910 0.189 -2.804 -5.212 5.051
O -2.702 2.617 -0.683 2.383 5.601 -6.796
C -1.913 0.778 0.589 4.833 0.347 -2.009
C -0.624 0.569 0.033 -4.782 4.875 -3.197
C 0.265 -0.445 0.187 1.520 -3.480 1.869
C 1.344 -0.657 -0.621 1.932 -0.880 2.091
C 2.447 -1.748 -0.205 -2.198 5.183 -3.886
C 3.619 -1.773 -0.821 -0.947 -3.792 2.928
C 4.512 -2.983 -0.456 1.754 3.841 -6.553
Cl 6.092 -2.221 -0.012 -0.040 -0.762 0.307
H -4.305 3.777 0.772 4.261 8.662 0.243
H -5.161 2.746 -0.375 0.464 1.367 2.832
H -5.553 2.803 1.539 1.553 0.575 -1.358
H -2.145 0.185 1.385 -1.205 -1.297 1.998
H -0.457 1.286 -0.907 -0.049 -1.370 2.112
H 0.030 -1.137 1.066 0.606 0.653 -1.335
H 1.590 0.174 -1.307 0.010 -0.910 -0.013
H 2.175 -2.330 0.551 -1.069 -2.539 3.020
H 3.693 -1.096 -1.572 1.394 1.517 -2.323
H 4.676 -3.508 -1.515 -0.100 0.603 2.609
H 4.098 -3.583 0.236 -1.041 -1.917 2.504